## Computed dissociation curves of CC(C)=O (acetone) and CC(N)=O (acetamide), O···H (gas phase, molecules kept rigid in the shapes that they have in contact, zero with the same shapes far apart, ±0.1 kcal/mol)

| distance (Å) | energy (kcal/mol) |
| --- | --- |
| 1.61 | -4.1 |
| 1.81 | -8.2 |
| 2.01 | -9.1 |
| 2.21 | -8.6 |
| 2.41 | -7.5 |
| 2.71 | -5.9 |
| 3.01 | -4.5 |
| 3.51 | -2.8 |
| 4.01 | -1.9 |
| 5.01 | -0.9 |
| 6.01 | -0.5 |
| 8.01 | -0.2 |